## Reaction thermochemistry, calculated (isolated molecules, 298.15 K, ±0.4 to 0.9 kcal/mol)

| reaction | reaction enthalpy (kcal/mol) |
| --- | --- |
| N=C(CF)Cc1ccc(Cl)cc1 + ClCl -> N=C(CF)Cc1ccc(Cl)cc1Cl + Cl | -29.1 |
| N=C(CF)Cc1ccc(Cl)cc1 + C -> CCF + N=CCc1ccc(Cl)cc1 | 5.9 |
| N=C(CF)Cc1ccc(Cl)cc1 + ClCl -> N=C(CF)C(Cl)c1ccc(Cl)cc1 + Cl | -27.1 |
| N=C(CF)Cc1ccc(Cl)cc1 + C -> CC(=N)CF + Cc1ccc(Cl)cc1 | 2.2 |
| N=C(CF)c1cccs1 + C -> Cc1cccs1 + N=CCF | 7.7 |
| N=C(CF)c1cccs1 + ClCl -> N=C(CF)c1ccc(Cl)s1 + Cl | -27.8 |
| N=C(CF)c1cccs1 + [H][H] -> NC(CF)c1cccs1 | -23.0 |
| N=C(CF)c1cccs1 + ClCl -> N=C(c1cccs1)C(F)Cl + Cl | -30.5 |
| N=C(CN)C1CCC1 + [H][H] -> CCC(C)C(=N)CN | -34.7 |
| N=C(CN)C1CCC1 + ClCl -> N=C(C(N)Cl)C1CCC1 + Cl | -32.9 |
| N=C(CN)C1CCC1 + C -> CC(=N)C1CCC1 + CN | 4.9 |
| N=C(CN)C1CCC1 + ClCl -> N=C(CN)C1(Cl)CCC1 + Cl | -32.7 |
| N=C(CN)CO + ClCl -> N=C(CN)C(O)Cl + Cl | -33.2 |
| N=C(CN)CO -> N=C(C=O)CN + [H][H] | 20.1 |
| N=C(CN)CO + [H][H] -> NCC(N)CO | -20.7 |
| N=C(CN)CO + C -> CC(=N)CO + CN | 4.8 |
| N=C(CO)CC(N)=O + ClCl -> N=C(CO)C(Cl)C(N)=O + Cl | -24.2 |
| N=C(CO)CC(N)=O + O -> N + N=C(CO)CC(=O)O | 2.0 |
| N=C(CO)CC(N)=O -> N=C(C=O)CC(N)=O + [H][H] | 19.6 |
| N=C(CO)CC(N)=O + C -> CCO + N=CCC(N)=O | 8.3 |
| N=C(CO)CCCl + ClCl -> N=C(CO)CC(Cl)Cl + Cl | -26.7 |
| N=C(CO)CCCl + ClCl -> N=C(CCCl)C(O)Cl + Cl | -33.4 |
| N=C(CO)CCCl -> N=C(C=O)CCCl + [H][H] | 19.2 |
| N=C(CO)CCCl + C -> CCCCl + N=CCO | 5.9 |
| N=C(COC(F)(F)F)CC(=O)O + C -> CCC(=O)O + N=CCOC(F)(F)F | 6.7 |
| N=C(COC(F)(F)F)CC(=O)O + CO -> COC(=O)CC(=N)COC(F)(F)F + O | -4.5 |
| N=C(COC(F)(F)F)CC(=O)O + C -> CC(=N)CC(=O)O + COC(F)(F)F | 1.0 |
| N=C(COC(F)(F)F)CC(=O)O -> CC(=N)COC(F)(F)F + O=C=O | -8.7 |
| N=C(COC(F)(F)F)c1ccco1 + ClCl -> N=C(COC(F)(F)F)c1occc1Cl + Cl | -24.2 |
| N=C(COC(F)(F)F)c1ccco1 + O[N+](=O)[O-] -> N=C(COC(F)(F)F)c1ccc([N+](=O)[O-])o1 + O | -24.4 |
| N=C(COC(F)(F)F)c1ccco1 + O[N+](=O)[O-] -> N=C(COC(F)(F)F)c1occc1[N+](=O)[O-] + O | -22.1 |
| N=C(COC(F)(F)F)c1ccco1 + C -> CC(=N)c1ccco1 + COC(F)(F)F | 1.6 |